Computed enthalpies of homolysis (isolated molecules, 298.15 K, some bonds left out, machine-learned potential, ±0.5 kcal/mol):

COCCCOC:

| bond | radicals formed | enthalpy of homolysis (kcal/mol) |
| --- | --- | --- |
| C-O | [CH3] + COCCC[O] | 83.5 |
| C-O | C[O] + [CH2]CCOC | 86.5 |
| C-C | [CH2]OC + [CH2]COC | 87.8 |
| C-H | CO[CH]CCOC + [H] | 95.5 |
| C-H | [CH2]OCCCOC + [H] | 96.1 |
| C-H | COC[CH]COC + [H] | 101.6 |

O=Cc1cnccc1[N+](=O)[O-]:

| bond | radicals formed | enthalpy of homolysis (kcal/mol) |
| --- | --- | --- |
| C-N | O=Cc1[c]ccnc1 + O=[N+][O-] | 65.8 |
| C-C | [CH]=O + O=[N+]([O-])c1[c]cncc1 | 95.8 |
| C-H | O=Cc1cn[c]cc1[N+](=O)[O-] + [H] | 108.7 |
| C-H | O=Cc1[c]nccc1[N+](=O)[O-] + [H] | 109.9 |
| C-H | O=Cc1cnc[c]c1[N+](=O)[O-] + [H] | 116.3 |

COc1ccncc1C(F)(F)F:

| bond | radicals formed | enthalpy of homolysis (kcal/mol) |
| --- | --- | --- |
| C-O | [CH3] + [O]c1ccncc1C(F)(F)F | 73.8 |
| C-H | [CH2]Oc1ccncc1C(F)(F)F + [H] | 99.1 |
| C-O | C[O] + FC(F)(F)c1[c]ccnc1 | 103.4 |
| C-H | COc1c[c]ncc1C(F)(F)F + [H] | 107.5 |
| C-H | COc1ccn[c]c1C(F)(F)F + [H] | 108.6 |
| C-C | COc1[c]cncc1 + F[C](F)F | 108.6 |
| C-H | COc1[c]cncc1C(F)(F)F + [H] | 113.6 |
| C-F | COc1ccncc1[C](F)F + [F] | 120.5 |

O=CNC(=O)Nc1ccc(C(F)(F)F)cc1:

| bond | radicals formed | enthalpy of homolysis (kcal/mol) |
| --- | --- | --- |
| C-N | O=[C]NC=O + [NH]c1ccc(C(F)(F)F)cc1 | 88.9 |
| C-H | O=[C]NC(=O)Nc1ccc(C(F)(F)F)cc1 + [H] | 96.2 |
| N-H | O=CNC(=O)[N]c1ccc(C(F)(F)F)cc1 + [H] | 99.4 |
| C-N | [CH]=O + [NH]C(=O)Nc1ccc(C(F)(F)F)cc1 | 101.8 |
| C-N | [NH]C=O + O=[C]Nc1ccc(C(F)(F)F)cc1 | 105.7 |
| C-C | O=CNC(=O)Nc1cc[c]cc1 + F[C](F)F | 111.5 |
| C-N | [NH]C(=O)NC=O + FC(F)(F)c1cc[c]cc1 | 112.9 |
| C-H | O=CNC(=O)Nc1c[c]c(C(F)(F)F)cc1 + [H] | 114.1 |
| C-H | O=CNC(=O)Nc1[c]cc(C(F)(F)F)cc1 + [H] | 114.2 |
| N-H | O=C[N]C(=O)Nc1ccc(C(F)(F)F)cc1 + [H] | 118.8 |
| C-F | O=CNC(=O)Nc1ccc([C](F)F)cc1 + [F] | 119.4 |

CC(=O)Oc1ccc2ccc(C(C)(C)C)nc2c1:

| bond | radicals formed | enthalpy of homolysis (kcal/mol) |
| --- | --- | --- |
| C-C | C[C](C)c1ccc2ccc(OC(C)=O)cc2n1 + [CH3] | 75.3 |
| C-O | C[C]=O + CC(C)(C)c1ccc2ccc([O])cc2n1 | 75.4 |
| C-C | [CH3] + CC(C)(C)c1ccc2ccc(O[C]=O)cc2n1 | 93.1 |
| C-C | CC(=O)Oc1ccc2cc[c]nc2c1 + C[C](C)C | 95.0 |
| C-H | [CH2]C(=O)Oc1ccc2ccc(C(C)(C)C)nc2c1 + [H] | 98.5 |
| C-O | CC([O])=O + CC(C)(C)c1ccc2cc[c]cc2n1 | 100.1 |
| C-H | [CH2]C(C)(C)c1ccc2ccc(OC(C)=O)cc2n1 + [H] | 101.9 |
| C-H | CC(=O)Oc1ccc2c[c]c(C(C)(C)C)nc2c1 + [H] | 111.8 |
| C-H | CC(=O)Oc1ccc2[c]cc(C(C)(C)C)nc2c1 + [H] | 112.2 |
| C-H | CC(=O)Oc1c[c]c2ccc(C(C)(C)C)nc2c1 + [H] | 113.1 |
| C-H | CC(=O)Oc1[c]cc2ccc(C(C)(C)C)nc2c1 + [H] | 114.2 |
| C-H | CC(=O)Oc1[c]c2nc(C(C)(C)C)ccc2cc1 + [H] | 116.2 |

CC=Cc1cccc(Cl)c1:

| bond | radicals formed | enthalpy of homolysis (kcal/mol) |
| --- | --- | --- |
| C-H | [CH2]C=Cc1cccc(Cl)c1 + [H] | 82.9 |
| C-Cl | CC=Cc1c[c]ccc1 + [Cl] | 96.9 |
| C-C | [CH3] + [CH]=Cc1cccc(Cl)c1 | 101.8 |
| C-H | CC=[C]c1cccc(Cl)c1 + [H] | 104.3 |
| C-H | C[C]=Cc1cccc(Cl)c1 + [H] | 107.8 |
| C-H | CC=Cc1c[c]cc(Cl)c1 + [H] | 112.8 |
| C-H | CC=Cc1[c]ccc(Cl)c1 + [H] | 113.6 |
| C-H | CC=Cc1[c]c(Cl)ccc1 + [H] | 113.7 |
| C-H | CC=Cc1cc[c]c(Cl)c1 + [H] | 114.8 |
| C-C | [CH]=CC + Clc1c[c]ccc1 | 116.8 |

Sc1ccc(Br)s1:

| bond | radicals formed | enthalpy of homolysis (kcal/mol) |
| --- | --- | --- |
| S-H | [S]c1ccc(Br)s1 + [H] | 74.0 |
| C-Br | Sc1cc[c]s1 + [Br] | 82.9 |
| C-S | [SH] + Brc1cc[c]s1 | 91.8 |
| C-H | Sc1[c]cc(Br)s1 + [H] | 116.1 |
| C-H | Sc1c[c]c(Br)s1 + [H] | 116.7 |

Cc1ccc(C2C=CC2)cc1:

| bond | radicals formed | enthalpy of homolysis (kcal/mol) |
| --- | --- | --- |
| C-H | Cc1ccc([C]2C=CC2)cc1 + [H] | 80.8 |
| C-H | [CH2]c1ccc(C2C=CC2)cc1 + [H] | 89.2 |
| C-H | Cc1ccc(C2[CH]C=C2)cc1 + [H] | 90.8 |
| C-C | Cc1cc[c]cc1 + [CH]1C=CC1 | 94.5 |
| C-C | [CH3] + [c]1ccc(C2C=CC2)cc1 | 103.3 |
| C-H | Cc1ccc(C2[C]=CC2)cc1 + [H] | 111.5 |
| C-H | Cc1ccc(C2C=[C]C2)cc1 + [H] | 111.6 |
| C-H | Cc1[c]cc(C2C=CC2)cc1 + [H] | 112.4 |
| C-H | Cc1c[c]c(C2C=CC2)cc1 + [H] | 112.5 |